Relaxed molecules, computed positions (Å). Atoms in no particular order

atom x y z
H1 -2.712 1.329 0.278
H2 0.624 1.748 -0.999
H3 -2.044 -3.342 0.987
C4 4.474 1.437 -1.796
C5 -2.897 -1.352 0.986
C6 1.139 1.003 -0.413
O7 2.493 0.886 -0.673
C8 0.584 0.224 0.508
H9 -1.377 -1.311 -0.605
C10 -0.856 0.254 0.844
C11 -1.879 0.774 -0.129
H12 -1.073 0.436 1.890
H13 1.214 -0.478 1.043
H14 -1.541 1.110 -1.098
H15 4.868 2.070 -2.582
H16 4.655 0.390 -2.028
H17 -3.274 -0.631 1.715
O18 2.348 2.445 -2.303
H19 -1.572 -2.357 2.369
C20 3.004 1.675 -1.655
C21 -1.816 -0.695 0.172
H22 4.971 1.655 -0.852
H23 -3.189 -3.060 2.298
H24 -3.739 -1.607 0.338
C25 -2.400 -2.601 1.704

SMILES: CC[C@H]1C[C@@H]1/C=C/OC(C)=O

---

atom x y z
C1 0.248 1.272 1.825
S2 -0.774 0.771 0.486
C3 -0.069 0.591 -3.226
C4 2.687 -0.589 0.055
H5 3.293 -1.396 0.439
H6 -0.896 0.324 -5.264
H7 -1.756 -0.683 2.029
H8 3.172 0.365 -0.107
C9 -0.850 -0.023 -4.244
C10 -1.543 -1.104 -3.784
H11 -2.210 -1.749 -4.328
H12 0.919 -1.723 -0.046
C13 0.515 0.325 -0.744
H14 1.105 1.224 -0.927
H15 0.553 1.460 -3.376
C16 1.396 -0.763 -0.217
O17 -1.209 0.032 5.064
O18 -1.912 -0.757 2.977
B19 -1.098 0.055 3.706
C20 -0.181 -0.039 -2.018
H21 1.082 1.902 1.533
H22 0.671 1.469 3.827
H23 -1.889 -0.581 5.348
C24 0.002 0.997 3.114
S25 -1.254 -1.382 -2.119

SMILES: C=C[C@H](S/C=C\B(O)O)c1cccs1